## Conformers, calculated (isolated molecules, atoms numbered as in the SMILES, hydrogens last, ±0.1 kcal/mol)

### COC(=O)[C@@](N/C=N/O)(c1nnccc1F)P(C)C

conformer,shape,ΔE (kcal/mol)
1,C1-O2-C3-O4 1°; O2-C3-C5-N6 -161°; C3-C5-N6-C7 161°; C5-N6-C7-N8 4°; C7-N8-O9-H25 -174°,0.00
2,C1-O2-C3-O4 -1°; O2-C3-C5-N6 18°; C3-C5-N6-C7 160°; C5-N6-C7-N8 7°; C7-N8-O9-H25 -175°,1.80
3,C1-O2-C3-O4 -6°; O2-C3-C5-N6 -176°; C3-C5-N6-C7 73°; C5-N6-C7-N8 -9°; C7-N8-O9-H25 174°,1.87
4,C1-O2-C3-O4 1°; O2-C3-C5-N6 93°; C3-C5-N6-C7 59°; C5-N6-C7-N8 -136°; C7-N8-O9-H25 -178°,4.20
5,C1-O2-C3-O4 2°; O2-C3-C5-N6 7°; C3-C5-N6-C7 68°; C5-N6-C7-N8 11°; C7-N8-O9-H25 177°,4.61

### COC(=O)[C@@H](NN)Sc1cc(N)c(Br)c(N)c1Cl

conformer,shape,ΔE (kcal/mol)
1,C1-O2-C3-O4 3°; O2-C3-C5-N6 -30°; C3-C5-N6-N7 -176°; C5-N6-N7-H24 -82°; C3-C5-S8-C9 -45°,0.00
2,C1-O2-C3-O4 -2°; O2-C3-C5-N6 150°; C3-C5-N6-N7 70°; C5-N6-N7-H24 35°; C3-C5-S8-C9 168°,1.49
3,C1-O2-C3-O4 4°; O2-C3-C5-N6 -28°; C3-C5-N6-N7 -54°; C5-N6-N7-H24 -150°; C3-C5-S8-C9 -39°,2.41
4,C1-O2-C3-O4 -7°; O2-C3-C5-N6 151°; C3-C5-N6-N7 -65°; C5-N6-N7-H24 -79°; C3-C5-S8-C9 38°,2.69
5,C1-O2-C3-O4 2°; O2-C3-C5-N6 -39°; C3-C5-N6-N7 -173°; C5-N6-N7-H24 -84°; C3-C5-S8-C9 70°,3.75